**Calculated reaction energies (gas phase, 298.15 K, from a machine-learned potential, ±4 kJ/mol)**

reaction: type; heat of reaction (kJ/mol); ΔG (kJ/mol)
- OCCc1cc2c(cc1C(F)F)CCCC2 + chlorine (ClCl) → OCCc1cc2c(c(Cl)c1C(F)F)CCCC2 + hydrogen chloride (Cl): chlorination of the aromatic ring; -113; -110
- OCCc1cc2c(cc1C(F)F)CCCC2 + nitric acid (O[N+](=O)[O-]) → O=[N+]([O-])c1c2c(cc(C(F)F)c1CCO)CCCC2 + water (O): nitration of the aromatic ring with nitric acid; -115; -109
- OCCc1cc2c(cc1C(F)F)CCCC2 + nitric acid (O[N+](=O)[O-]) → O=[N+]([O-])c1c2c(cc(CCO)c1C(F)F)CCCC2 + water (O): nitration of the aromatic ring with nitric acid; -99; -93
- OCCc1cc2c(cc1C(F)F)CCCC2 → C=Cc1cc2c(cc1C(F)F)CCCC2 + water (O): loss of water; 34; -13
- OCCc1cc2c(cc1C(F)F)CCCC2 + methane (C) → CCc1cc2c(cc1C(F)F)CCCC2 + methanol (CO): exchange of groups with methane; 28; 18
- OCCc1cc2c(cc1C(F)F)CCCC2 + chlorine (ClCl) → OCCc1cc2c(cc1C(F)F)C(Cl)CCC2 + hydrogen chloride (Cl): chlorination of a saturated carbon; -128; -125
- OCCc1cc2c(cc1C(F)F)CCCC2 → O=CCc1cc2c(cc1C(F)F)CCCC2 + hydrogen ([H][H]): loss of hydrogen from the alcohol; 74; 36
- OCCc1cc2c(cc1C(F)F)CCCC2 + chlorine (ClCl) → OC(Cl)Cc1cc2c(cc1C(F)F)CCCC2 + hydrogen chloride (Cl): chlorination of a saturated carbon; -142; -139
- CC(=O)Oc1cc2cccc(C(C)=O)c2[nH]1 + water (O) → CC(=O)Oc1cc2cccc(C(C)(O)O)c2[nH]1: hydration of the carbonyl group; -2; 48
- CC(=O)Oc1cc2cccc(C(C)=O)c2[nH]1 + hydroxylamine (NO) → CC(=O)Oc1cc2cccc(C(C)=NO)c2[nH]1 + water (O): oxime formation; -39; -33
- CC(=O)Oc1cc2cccc(C(C)=O)c2[nH]1 + methane (C) → ethane (CC) + CC(=O)c1cccc2cc(OC=O)[nH]c12: exchange of groups with methane; 43; 42
- CC(=O)Oc1cc2cccc(C(C)=O)c2[nH]1 + nitric acid (O[N+](=O)[O-]) → CC(=O)Oc1[nH]c2c(C(C)=O)cccc2c1[N+](=O)[O-] + water (O): nitration of the aromatic ring with nitric acid; -125; -117
- CC(=O)Oc1cc2cccc(C(C)=O)c2[nH]1 + chlorine (ClCl) → CC(=O)Oc1cc2ccc(Cl)c(C(C)=O)c2[nH]1 + hydrogen chloride (Cl): chlorination of the aromatic ring; -103; -98
- CC(=O)Oc1cc2cccc(C(C)=O)c2[nH]1 + hydrogen ([H][H]) → CC(=O)Oc1cc2cccc(C(C)O)c2[nH]1: hydrogenation of the C=O bond; -40; -3
- CC(=O)Oc1cc2cccc(C(C)=O)c2[nH]1 + water (O) → acetic acid (CC(=O)O) + CC(=O)c1cccc2cc(O)[nH]c12: hydrolysis of the C(=O)-O bond; -10; -16
- CC(=O)Oc1cc2cccc(C(C)=O)c2[nH]1 + chlorine (ClCl) → CC(=O)c1cccc2cc(OC(=O)CCl)[nH]c12 + hydrogen chloride (Cl): chlorination of a saturated carbon; -93; -89
- NC(C(=O)NCF)c1ccccc1 + nitric acid (O[N+](=O)[O-]) → NC(C(=O)NCF)c1cccc([N+](=O)[O-])c1 + water (O): nitration of the aromatic ring with nitric acid; -128; -120
- NC(C(=O)NCF)c1ccccc1 + chlorine (ClCl) → NC(C(=O)NC(F)Cl)c1ccccc1 + hydrogen chloride (Cl): chlorination of a saturated carbon; -123; -119
- NC(C(=O)NCF)c1ccccc1 + chlorine (ClCl) → NC(C(=O)NCF)c1cccc(Cl)c1 + hydrogen chloride (Cl): chlorination of the aromatic ring; -123; -120
- NC(C(=O)NCF)c1ccccc1 + methane (C) → CC(N)c1ccccc1 + O=CNCF: exchange of groups with methane; 42; 31
- NC(C(=O)NCF)c1ccccc1 + chlorine (ClCl) → NC(C(=O)NCF)c1ccc(Cl)cc1 + hydrogen chloride (Cl): chlorination of the aromatic ring; -122; -120
- NC(C(=O)NCF)c1ccccc1 + chlorine (ClCl) → NC(Cl)(C(=O)NCF)c1ccccc1 + hydrogen chloride (Cl): chlorination of a saturated carbon; -130; -126
- NC(C(=O)NCF)c1ccccc1 + water (O) → NC(C(=O)O)c1ccccc1 + NCF: hydrolysis of the C(=O)-N bond; 17; 10
- NC(C(=O)NCF)c1ccccc1 + nitric acid (O[N+](=O)[O-]) → NC(C(=O)NCF)c1ccc([N+](=O)[O-])cc1 + water (O): nitration of the aromatic ring with nitric acid; -125; -118
- CC(=O)NNc1csnn1 + chlorine (ClCl) → O=C(CCl)NNc1csnn1 + hydrogen chloride (Cl): chlorination of a saturated carbon; -107; -102
- CC(=O)NNc1csnn1 + chlorine (ClCl) → CC(=O)NNc1nnsc1Cl + hydrogen chloride (Cl): chlorination of the aromatic ring; -98; -95
- CC(=O)NNc1csnn1 + water (O) → acetic acid (CC(=O)O) + NNc1csnn1: hydrolysis of the C(=O)-N bond; 14; 9
- CC(=O)NNc1csnn1 + methane (C) → ethane (CC) + O=CNNc1csnn1: exchange of groups with methane; 40; 39